## Enthalpies of homolysis of CC(C)(C)C(=Cc1ccc([N+](=O)[O-])cc1)C1CC1 (computed, isolated molecules, 298.15 K, some bonds left out, ±0.03 eV)

bond: radicals formed, enthalpy of homolysis (eV)
- C-C: methyl radical ([CH3]) + C[C](C)C(=Cc1ccc([N+](=O)[O-])cc1)C1CC1, 2.985
- C-C: tert-butyl radical (C[C](C)C) + O=[N+]([O-])c1ccc(C=[C]C2CC2)cc1, 3.856
- C-C: [CH]=C(C1CC1)C(C)(C)C + O=[N+]([O-])c1cc[c]cc1, 4.953
- C-C: CC(C)(C)[C]=Cc1ccc([N+](=O)[O-])cc1 + [CH]1CC1, 4.438
- C-H: [CH2]C(C)(C)C(=Cc1ccc([N+](=O)[O-])cc1)C1CC1 + hydrogen atom ([H]), 4.390
- C-H: CC(C)(C)C(=[C]c1ccc([N+](=O)[O-])cc1)C1CC1 + hydrogen atom ([H]), 4.202
- C-H: CC(C)(C)C(=Cc1[c]cc([N+](=O)[O-])cc1)C1CC1 + hydrogen atom ([H]), 4.897
- C-H: CC(C)(C)C(=Cc1c[c]c([N+](=O)[O-])cc1)C1CC1 + hydrogen atom ([H]), 4.996
- C-H: CC(C)(C)C(=Cc1ccc([N+](=O)[O-])cc1)[C]1CC1 + hydrogen atom ([H]), 3.938
- C-H: CC(C)(C)C(=Cc1ccc([N+](=O)[O-])cc1)C1[CH]C1 + hydrogen atom ([H]), 4.683